## Geometry of C=CC[SiH2]Cc1ccc(C#N)cc1, C11H13NSi, calculated (gas phase, Å, at the energy minimum)

Rotational constants (GHz): 1.293, 0.370, 0.320

26
C11H13NSi
H 1.0862 2.3622 -1.5720
H -1.3513 -1.0450 0.7130
H 0.7623 3.1317 1.2446
H 0.0467 -3.0110 1.2531
H -1.2742 0.7633 -2.4286
H 2.4383 -2.2566 -2.2174
H -1.0293 3.4326 -1.1472
C 0.2620 -2.4110 0.3808
H -2.4094 1.3062 3.1841
H -0.8720 0.3653 2.7691
C -1.0898 2.2422 1.8338
C 0.1658 2.2427 1.0212
C -1.0730 0.6908 -1.3579
Si -0.1848 2.2620 -0.8220
C -1.4816 1.2495 2.6338
C 1.6105 -1.9860 -1.5782
H 0.7792 1.3715 1.2622
N 2.8059 -4.8103 0.1199
C -0.5199 -1.3073 0.0729
C 0.8223 -0.8848 -1.8730
H 1.0431 -0.2922 -2.7511
C 2.1464 -3.8920 -0.1329
C -0.2546 -0.5282 -1.0557
H -2.0353 0.6419 -0.8459
C 1.3333 -2.7535 -0.4452
H -1.7267 3.1160 1.7382